## Binding of pairs of molecules (calculated, isolated molecules, best geometry found, against the relaxed molecules far apart, ±0.1 kcal/mol)

{"pair": "CCCC with [H][H]", "energy_gained_on_contact_kcal_per_mol": 0.5}
{"pair": "[C-]#N with N#N", "energy_gained_on_contact_kcal_per_mol": 2.2}
{"pair": "N=C(N)CCO with C#C", "energy_gained_on_contact_kcal_per_mol": 2.3}
{"pair": "NC=O with CCCC", "energy_gained_on_contact_kcal_per_mol": 2.8}
{"pair": "C=CCN(C)C with CNC(C)=O", "energy_gained_on_contact_kcal_per_mol": 3.9}
{"pair": "C=CCC(=O)Cl with N#Cc1ccccc1", "energy_gained_on_contact_kcal_per_mol": 4.4}
{"pair": "O=c1cc[nH]c(=O)[nH]1 with O=C=O", "energy_gained_on_contact_kcal_per_mol": 5.2}
{"pair": "Cl with CC=O", "energy_gained_on_contact_kcal_per_mol": 6.3}

16
CCCC and [H][H], energy gained on contact 0.5 kcal/mol
C 0.5210 1.7014 -1.0296
C 0.3736 0.7965 0.1846
C 0.4764 -0.6802 -0.1692
C 0.3238 -1.5854 1.0438
H -0.2505 1.4861 -1.7697
H 1.4887 1.5502 -1.5089
H 0.4417 2.7536 -0.7601
H -0.5875 0.9827 0.6705
H 1.1409 1.0408 0.9232
H -0.2881 -0.9254 -0.9108
H 1.4400 -0.8652 -0.6503
H 1.0938 -1.3711 1.7856
H -0.6455 -1.4341 1.5197
H 0.4033 -2.6374 0.7734
H -3.2451 -0.6154 0.0749
H -2.6863 -0.1969 -0.1771

4
[C-]#N and N#N, energy gained on contact 2.2 kcal/mol
C 1.9366 -0.2757 0.7144
N 0.9054 -0.6809 1.1128
N -1.4237 -0.0021 -1.1783
N -1.4183 0.9588 -0.6489

18
N=C(N)CCO and C#C, energy gained on contact 2.3 kcal/mol
N 1.4499 -1.0716 0.0619
C 1.1247 0.0929 -0.3623
N 1.8395 0.8617 -1.2472
C -0.1225 0.7417 0.1780
C -1.0951 1.2013 -0.8998
O -0.6053 2.3091 -1.6574
H 2.3156 -1.3898 -0.3708
H 1.3290 1.5877 -1.7246
H 2.5577 0.4011 -1.7773
H 0.1610 1.6010 0.7917
H -0.6151 0.0203 0.8260
H -1.2656 0.4042 -1.6210
H -2.0545 1.4521 -0.4454
H -0.6650 3.0937 -1.1087
C -1.5360 -3.0442 2.6848
C -0.6446 -2.6126 1.9975
H -2.3144 -3.4324 3.2929
H 0.1407 -2.2162 1.3816